## Calculated bond dissociation enthalpies (isolated molecules, 298.15 K, some bonds left out, ±2 kJ/mol)

### CC#CCOC(=O)OC

| bond | radicals formed | bond dissociation enthalpy (kJ/mol) |
| --- | --- | --- |
| C-C | methyl radical, [CH3] + [C]#CCOC(=O)OC | 529 |
| C-C | [C]#CC + [CH2]OC(=O)OC | 507 |
| C-O | [CH2]C#CC + COC([O])=O | 314 |
| C-O | CC#CC[O] + CO[C]=O | 427 |
| C-O | CC#CCO[C]=O + methoxy radical, C[O] | 428 |
| C-O | CC#CCOC([O])=O + methyl radical, [CH3] | 368 |
| C-H | [CH2]C#CCOC(=O)OC + hydrogen atom, [H] | 382 |
| C-H | CC#C[CH]OC(=O)OC + hydrogen atom, [H] | 366 |
| C-H | [CH2]OC(=O)OCC#CC + hydrogen atom, [H] | 418 |

### Cc1nc(C(N)=O)co1

| bond | radicals formed | bond dissociation enthalpy (kJ/mol) |
| --- | --- | --- |
| C-C | methyl radical, [CH3] + NC(=O)c1co[c]n1 | 479 |
| C-C | Cc1n[c]co1 + N[C]=O | 462 |
| C-N | Cc1nc([C]=O)co1 + amino radical, [NH2] | 432 |
| C-H | [CH2]c1nc(C(N)=O)co1 + hydrogen atom, [H] | 380 |
| N-H | Cc1nc(C([NH])=O)co1 + hydrogen atom, [H] | 484 |
| C-H | Cc1nc(C(N)=O)[c]o1 + hydrogen atom, [H] | 514 |

### CC(C)C(C)CC(=O)O

| bond | radicals formed | bond dissociation enthalpy (kJ/mol) |
| --- | --- | --- |
| C-C | methyl radical, [CH3] + C[CH]C(C)CC(=O)O | 365 |
| C-C | isopropyl radical, C[CH]C + C[CH]CC(=O)O | 356 |
| C-C | CC(C)[CH]CC(=O)O + methyl radical, [CH3] | 367 |
| C-C | C[CH]C(C)C + [CH2]C(=O)O | 350 |
| C-C | [CH2]C(C)C(C)C + O=[C]O | 389 |
| C-O | CC(C)C(C)C[C]=O + hydroxyl radical, [OH] | 457 |
| C-H | [CH2]C(C)C(C)CC(=O)O + hydrogen atom, [H] | 422 |
| C-H | C[C](C)C(C)CC(=O)O + hydrogen atom, [H] | 404 |
| C-H | C[C](CC(=O)O)C(C)C + hydrogen atom, [H] | 405 |
| C-H | [CH2]C(CC(=O)O)C(C)C + hydrogen atom, [H] | 425 |
| C-H | CC(C)C(C)[CH]C(=O)O + hydrogen atom, [H] | 391 |
| O-H | CC(C)C(C)CC([O])=O + hydrogen atom, [H] | 457 |

### CC(C)ON=O

| bond | radicals formed | bond dissociation enthalpy (kJ/mol) |
| --- | --- | --- |
| C-O | isopropyl radical, C[CH]C + [O]N=O | 257 |
| N-O | CC(C)[O] + [N]=O | 180 |
| C-H | [CH2]C(C)ON=O + hydrogen atom, [H] | 431 |

### CSN=CC=CO

| bond | radicals formed | bond dissociation enthalpy (kJ/mol) |
| --- | --- | --- |
| C-S | methyl radical, [CH3] + OC=CC=N[S] | 287 |
| N-S | C[S] + [N]=CC=CO | 256 |
| C-C | [CH]=NSC + [CH]=CO | 478 |
| C-O | [CH]=CC=NSC + hydroxyl radical, [OH] | 489 |
| C-H | [CH2]SN=CC=CO + hydrogen atom, [H] | 394 |
| C-H | CSN=[C]C=CO + hydrogen atom, [H] | 421 |
| C-H | CSN=C[C]=CO + hydrogen atom, [H] | 455 |
| C-H | CSN=CC=[C]O + hydrogen atom, [H] | 458 |
| O-H | CSN=CC=C[O] + hydrogen atom, [H] | 335 |

### NC(=O)C=CCC(N)=O

| bond | radicals formed | bond dissociation enthalpy (kJ/mol) |
| --- | --- | --- |
| C-N | amino radical, [NH2] + NC(=O)CC=C[C]=O | 423 |
| C-C | N[C]=O + [CH]=CCC(N)=O | 430 |
| C-C | [CH]=CC(N)=O + [CH2]C(N)=O | 421 |
| C-C | [CH2]C=CC(N)=O + N[C]=O | 307 |
| C-N | NC(=O)C=CC[C]=O + amino radical, [NH2] | 429 |
| N-H | [NH]C(=O)C=CCC(N)=O + hydrogen atom, [H] | 480 |
| C-H | NC(=O)[C]=CCC(N)=O + hydrogen atom, [H] | 457 |
| C-H | NC(=O)C=[C]CC(N)=O + hydrogen atom, [H] | 450 |
| C-H | NC(=O)[CH]C=CC(N)=O + hydrogen atom, [H] | 352 |
| N-H | [NH]C(=O)CC=CC(N)=O + hydrogen atom, [H] | 482 |